A relaxed molecule, calculated positions (Å). Atoms in the order of the SMILES, hydrogens last

## CC(=O)c1ccc(CC#N)o1

atom x y z
C1 1.244 -1.026 2.353
C2 1.625 -1.348 0.935
O3 2.566 -2.059 0.645
C4 0.804 -0.765 -0.136
C5 0.894 -0.850 -1.491
C6 -0.176 -0.066 -2.012
C7 -0.837 0.434 -0.934
C8 -2.037 1.306 -0.803
C9 -1.732 2.579 -0.143
N10 -1.489 3.581 0.379
O11 -0.260 0.021 0.218
H12 0.230 -1.367 2.555
H13 1.944 -1.511 3.024
H14 1.255 0.052 2.509
H15 1.640 -1.406 -2.029
H16 -0.421 0.110 -3.044
H17 -2.435 1.511 -1.795
H18 -2.815 0.801 -0.229